# Conformers of O=S(=O)(NC1CCCCCCC1)[C@@H]1OCCc2nn[nH]c21, calculated (isolated molecules, atoms numbered as in the SMILES, hydrogens last, machine-learned potential, ±0.4 kJ/mol)

conformer: shape | relative energy (kJ/mol)
- 1: O1-S2-N4-C5 -173°; S2-N4-C5-C6 120°; O1-S2-C13-O14 -64° | 0.00
- 2: O1-S2-N4-C5 126°; S2-N4-C5-C6 -73°; O1-S2-C13-O14 177° | 1.46
- 3: O1-S2-N4-C5 -158°; S2-N4-C5-C6 -138°; O1-S2-C13-O14 -174° | 2.40
- 4: O1-S2-N4-C5 6°; S2-N4-C5-C6 80°; O1-S2-C13-O14 -54° | 3.33
- 5: O1-S2-N4-C5 -155°; S2-N4-C5-C6 94°; O1-S2-C13-O14 -174° | 3.68